**Electron affinities of radicals, calculated (isolated molecules, 298.15 K, from a machine-learned potential, ±0.4 kcal/mol)**

radical: anion | electron affinity (kcal/mol)
C=NC[CH]C(C)=O: C=NC[CH-]C(C)=O | 45.0
[CH2]C(=O)CCN=C: C=NCCC([CH2-])=O | 46.1
C=NCC[O]: C=NCC[O-] | 47.1